## Reaction enthalpies from bond strengths (calculated, isolated molecules, 298.15 K, bond dissociation enthalpies in kJ/mol, machine-learned potential, ±2 kJ/mol)

Cc1cnc(C(C)C)o1 + CCl -> Cc1cnc(C)o1 + CC(C)Cl; broken C-C in Cc1cnc(C(C)C)o1 462.1, C-Cl in CCl 349.7; formed C-C in Cc1cnc(C)o1 473.3, C-Cl in CC(C)Cl 356.8; ΔH 811.8 - 830.1 = -18.3 kJ/mol